# Bond strengths (computed, gas phase, 298.15 K, ±2 kJ/mol)

## COC1CCN(C(F)(F)F)C(=O)C1

| bond | radicals formed | bond dissociation enthalpy (kJ/mol) |
| --- | --- | --- |
| C-O | methyl radical, [CH3] + [O]C1CCN(C(F)(F)F)C(=O)C1 | 359.3 |
| C-O | methoxy radical, C[O] + O=C1C[CH]CCN1C(F)(F)F | 364.6 |
| C-H | COC1C[CH]N(C(F)(F)F)C(=O)C1 + hydrogen atom, [H] | 395.9 |
| C-H | COC1[CH]C(=O)N(C(F)(F)F)CC1 + hydrogen atom, [H] | 399.6 |
| C-H | CO[C]1CCN(C(F)(F)F)C(=O)C1 + hydrogen atom, [H] | 401.8 |
| C-H | [CH2]OC1CCN(C(F)(F)F)C(=O)C1 + hydrogen atom, [H] | 403.4 |
| C-N | COC1CC[N]C(=O)C1 + F[C](F)F | 413.0 |
| C-H | COC1[CH]CN(C(F)(F)F)C(=O)C1 + hydrogen atom, [H] | 423.4 |
| C-F | COC1CCN([C](F)F)C(=O)C1 + fluorine atom, [F] | 520.0 |

## C=C(C)CC=S

| bond | radicals formed | bond dissociation enthalpy (kJ/mol) |
| --- | --- | --- |
| C-C | [CH2]C(=C)C + [CH]=S | 300.3 |
| C-H | C=C(C)[CH]C=S + hydrogen atom, [H] | 312.7 |
| C-C | C=[C]C + [CH2]C=S | 329.4 |
| C-H | [CH2]C(=C)CC=S + hydrogen atom, [H] | 371.2 |
| C-H | C=C(C)C[C]=S + hydrogen atom, [H] | 382.3 |
| C-C | C=[C]CC=S + methyl radical, [CH3] | 418.1 |
| C-H | [CH]=C(C)CC=S + hydrogen atom, [H] | 469.1 |